Conformers (calculated, gas phase, atoms numbered as in the SMILES, hydrogens last, machine-learned potential, ±0.004 eV)

**O=[N+]([O-])c1cocc1CO**

conformer: shape, ΔE (eV)
- 1: O1-N2-C4-C5 177°; C7-C8-C9-O10 -116°; C8-C9-O10-H15 -71°; hydrogen bond O10-H···O1 2.11 Å, 0.000
- 2: O1-N2-C4-C5 0°; C7-C8-C9-O10 0°; C8-C9-O10-H15 179°, 0.052
- 3: O1-N2-C4-C5 -177°; C7-C8-C9-O10 -6°; C8-C9-O10-H15 -78°, 0.073
- 4: O1-N2-C4-C5 11°; C7-C8-C9-O10 -107°; C8-C9-O10-H15 59°, 0.140

**CS(=O)(=O)CC(=O)OC(=O)C[N+](=O)[O-]**

- 1: C1-S2-C5-C6 60°; S2-C5-C6-O7 -109°; C5-C6-O8-C9 33°; C6-O8-C9-O10 26°; O8-C9-C11-N12 -165°, 0.000
- 2: C1-S2-C5-C6 178°; S2-C5-C6-O7 -120°; C5-C6-O8-C9 43°; C6-O8-C9-O10 20°; O8-C9-C11-N12 -167°, 0.025
- 3: C1-S2-C5-C6 -79°; S2-C5-C6-O7 78°; C5-C6-O8-C9 160°; C6-O8-C9-O10 140°; O8-C9-C11-N12 -161°, 0.028
- 4: C1-S2-C5-C6 72°; S2-C5-C6-O7 -80°; C5-C6-O8-C9 174°; C6-O8-C9-O10 -39°; O8-C9-C11-N12 171°, 0.058

**C[S@](=O)/C=C(/O)Cc1ccc(Cl)cc1**

- 1: C1-S2-C4-C5 -158°; C4-C5-O6-H19 164°; C4-C5-C7-C8 -113°; C5-C7-C8-C9 -109°, 0.000
- 2: C1-S2-C4-C5 -117°; C4-C5-O6-H19 -1°; C4-C5-C7-C8 92°; C5-C7-C8-C9 74°, 0.011
- 3: C1-S2-C4-C5 -125°; C4-C5-O6-H19 -2°; C4-C5-C7-C8 100°; C5-C7-C8-C9 -95°, 0.011
- 4: C1-S2-C4-C5 -114°; C4-C5-O6-H19 0°; C4-C5-C7-C8 86°; C5-C7-C8-C9 -113°, 0.016
- 5: C1-S2-C4-C5 98°; C4-C5-O6-H19 1°; C4-C5-C7-C8 -87°; C5-C7-C8-C9 -65°, 0.028